**Electron affinities of radicals (calculated, isolated molecules, 298.15 K, ±2 kJ/mol)**

| radical | anion | electron affinity (kJ/mol) |
| --- | --- | --- |
| [CH2]S(=O)(=O)OCC(=O)O | [CH2-]S(=O)(=O)OCC(=O)O | 302 |
| CS(=O)(=O)O[CH]C(=O)O | CS(=O)(=O)O[CH-]C(=O)O | 247 |
| CS(=O)(=O)OCC([O])=O | CS(=O)(=O)OCC(=O)[O-] | 417 |
| C=C[CH]C(=O)C=CCS | C=C[CH-]C(=O)C=CCS | 204 |
| C=CCC(=O)C=CC[S] | C=CCC(=O)C=CC[S-] | 256 |
| CSc1cc([NH])no1 | CSc1cc([NH-])no1 | 201 |